(AlP)4 clusters by shape (±0.017 eV), calculated

shape       neighbours per atom  length × width × height (Å)  energy above the lowest (eV)
bent sheet  2.5                  6.1 × 3.3 × 0.9              2.02
cube        3.0                  2.8 × 2.8 × 2.7              0.00
flat ring   2.0                  4.4 × 4.4 × 0.0              1.30

Lowest (Å):
atom,x,y,z
Al,0.207,0.223,0.211
P,-0.182,-0.184,2.495
P,-0.195,2.511,-0.158
Al,0.189,2.110,2.128
P,2.499,-0.144,-0.173
Al,2.105,0.222,2.118
Al,2.095,2.139,0.230
P,2.474,2.510,2.522

---

(MgO)2 clusters by shape (from a machine-learned potential, ±1.7 kJ/mol)

{"shape": "chain", "neighbours per atom": "1.5", "length × width × height (Å)": "5.4 × 0.0 × 0.0", "energy above the lowest (kJ/mol)": "129"}
{"shape": "flat ring", "neighbours per atom": "2.0", "length × width × height (Å)": "2.2 × 1.8 × 0.0", "energy above the lowest (kJ/mol)": "0"}

Lowest (Å):
O (-0.40, -0.87, 0.46); O (-0.57, 1.11, -1.57); Mg (0.58, 0.55, -0.23); Mg (-1.55, -0.30, -0.88)

---

(NaBr)5 clusters by shape (from a machine-learned potential, ±1.7 kJ/mol)

shape: flat ring, irregular, flat sheet
neighbours per atom: 2.0, 3.0, 2.6
length × width × height (Å): 8.4 × 8.3 × 0.1, 5.0 × 4.8 × 3.2, 10.8 × 3.2 × 0.1
energy above the lowest (kJ/mol): 105, 0, 55

Lowest (Å):
Na 1.167 -1.402 2.095
Br 2.263 -2.797 0.017
Br -2.089 3.215 -0.108
Na -0.244 -1.951 -1.010
Br 0.725 0.031 -2.744
Na -1.421 1.251 1.556
Br -1.504 -1.504 1.459
Na 2.785 -0.299 -0.955
Br 1.530 1.229 1.087
Na 0.107 2.304 -1.304

---

(RbF)18 clusters by shape (from a machine-learned potential, ±0.4 kcal/mol)

shape,neighbours per atom,length × width × height (Å),energy above the lowest of the shapes tried (kcal/mol)
block of 3 × 3 × 4 atoms,4.2,8.3 × 5.6 × 5.6,0.0
stack of 3 rings of 12 atoms,3.3,10.2 × 10.2 × 5.4,69.3
block of 2 × 2 × 9 atoms,3.8,21.3 × 2.9 × 2.8,28.8
hollow cage,3.0,11.5 × 7.5 × 7.2,72.3
block of 2 × 3 × 6 atoms,4.0,13.6 × 5.5 × 2.9,9.6
stack of 6 rings of 6 atoms,3.7,13.4 × 5.5 × 4.8,25.1

Lowest (Å):
Rb (0.18, 0.18, 0.21); F (0.12, 0.12, 2.80); Rb (0.07, 0.07, 5.58); F (0.20, 0.21, 8.15); F (0.12, 2.82, 0.17); Rb (0.01, 2.82, 2.94); F (0.07, 2.82, 5.61); Rb (0.06, 2.82, 8.40); Rb (0.19, 5.46, 0.21); F (0.13, 5.52, 2.80); Rb (0.07, 5.57, 5.58); F (0.21, 5.43, 8.15); F (2.81, 0.11, 0.17); Rb (2.81, 0.00, 2.94); F (2.81, 0.05, 5.61); Rb (2.81, 0.06, 8.40); Rb (2.82, 2.82, 0.09); F (2.83, 2.82, 2.82); Rb (2.83, 2.81, 5.68); F (2.82, 2.81, 8.40); F (2.83, 5.53, 0.17); Rb (2.83, 5.64, 2.94); F (2.82, 5.57, 5.62); Rb (2.82, 5.57, 8.40); Rb (5.45, 0.17, 0.21); F (5.51, 0.11, 2.80); Rb (5.57, 0.06, 5.58); F (5.43, 0.20, 8.15); F (5.53, 2.81, 0.17); Rb (5.64, 2.81, 2.94); F (5.58, 2.81, 5.62); Rb (5.58, 2.81, 8.41); Rb (5.47, 5.45, 0.22); F (5.52, 5.51, 2.80); Rb (5.58, 5.56, 5.58); F (5.43, 5.42, 8.15)

---

(SiC)4 clusters by shape (±0.4 kcal/mol)

| shape | neighbours per atom | length × width × height (Å) | energy above the lowest (kcal/mol) |
| --- | --- | --- | --- |
| bent sheet | 2.5 | 5.2 × 2.0 × 0.7 | 137.3 |
| flat ring | 2.0 | 3.5 × 3.5 × 0.0 | 107.1 |
| cube | 3.0 | 2.3 × 2.0 × 2.0 | 99.6 |
| irregular | 3.0 | 3.7 × 3.6 × 1.6 | 0.0 |

Lowest (Å):
Si -0.601 2.506 2.064
C -0.718 1.902 -0.840
C -0.895 0.643 1.710
C -0.659 2.635 0.194
Si -0.796 0.096 -1.338
C -0.961 -0.175 0.554
Si 0.772 1.093 0.426
Si -1.157 -1.142 2.121

---

(ZnO)4 clusters by shape (±1.7 kJ/mol)

shape      neighbours per atom  length × width × height (Å)  energy above the lowest (kJ/mol)
cube       3.0                  2.9 × 2.9 × 2.1              189
flat ring  2.0                  3.9 × 3.9 × 0.0              0

Lowest (Å):
atom,x,y,z
Zn,-1.430,0.527,2.774
O,-0.179,-0.639,3.250
Zn,-1.507,2.111,0.456
O,-0.317,2.171,-0.860
Zn,1.014,-0.574,1.937
O,1.923,-0.207,0.457
Zn,0.938,1.009,-0.381
O,-2.412,1.749,1.940